# Conformers of O=C(C[C@H]1CO1)/N=C\B(O)O (calculated, gas phase, atoms numbered as in the SMILES, hydrogens last, ±0.1 kcal/mol)

conformer	shape	relative energy (kcal/mol)
1	O1-C2-C3-C4 87°; C2-C3-C4-C5 90°; O1-C2-N7-C8 -71°; N7-C8-B9-O10 33°; C8-B9-O10-H18 1°; hydrogen bond O10-H···O1 1.96 Å	0.00
2	O1-C2-C3-C4 -97°; C2-C3-C4-C5 88°; O1-C2-N7-C8 -61°; N7-C8-B9-O10 30°; C8-B9-O10-H18 0°; hydrogen bond O10-H···O1 1.88 Å	0.14
3	O1-C2-C3-C4 -106°; C2-C3-C4-C5 90°; O1-C2-N7-C8 -62°; N7-C8-B9-O10 132°; C8-B9-O10-H18 -6°	3.87
4	O1-C2-C3-C4 -96°; C2-C3-C4-C5 86°; O1-C2-N7-C8 -74°; N7-C8-B9-O10 -33°; C8-B9-O10-H18 176°	5.76